**Bond dissociation enthalpy by substituent (calculated, isolated molecules, 298.15 K, ±1.7 kJ/mol)**

substituent: molecule | product | bond dissociation enthalpy (kJ/mol)
- bromo: ClCCBr | [Cl] + [CH2]CBr | 343
- methylsulfonyl: CS(=O)(=O)CCCl | [CH2]CS(C)(=O)=O + [Cl] | 345
- silyl: [SiH3]CCCl | [CH2]C[SiH3] + [Cl] | 345
- trimethylsilyl: C[Si](C)(C)CCCl | [CH2]C[Si](C)(C)C + [Cl] | 347
- nitro: O=[N+]([O-])CCCl | [CH2]C[N+](=O)[O-] + [Cl] | 349
- trifluoromethyl: FC(F)(F)CCCl | [CH2]CC(F)(F)F + [Cl] | 350
- trifluoromethoxy: FC(F)(F)OCCCl | [CH2]COC(F)(F)F + [Cl] | 351
- formyl: O=CCCCl | [CH2]CC=O + [Cl] | 351
- methylthio: CSCCCl | [CH2]CSC + [Cl] | 351
- mercapto: SCCCl | [CH2]CS + [Cl] | 351
- dimethylamino: CN(C)CCCl | [CH2]CN(C)C + [Cl] | 351
- carboxy: O=C(O)CCCl | [CH2]CC(=O)O + [Cl] | 352
- fluoro: FCCCl | [CH2]CF + [Cl] | 352
- acetyl: CC(=O)CCCl | [CH2]CC(C)=O + [Cl] | 353
- H: CCCl | [CH2]C + [Cl] | 354
- isopropenyl: C=C(C)CCCl | [CH2]CC(=C)C + [Cl] | 354
- acetoxy: CC(=O)OCCCl | [CH2]COC(C)=O + [Cl] | 354
- 4-nitrophenyl: O=[N+]([O-])c1ccc(CCCl)cc1 | [CH2]Cc1ccc([N+](=O)[O-])cc1 + [Cl] | 354
- 4-cyanophenyl: N#Cc1ccc(CCCl)cc1 | [CH2]Cc1ccc(C#N)cc1 + [Cl] | 355
- 4-pyridyl: ClCCc1ccncc1 | [Cl] + [CH2]Cc1ccncc1 | 356
- ethyl: CCCCCl | [CH2]CCC + [Cl] | 356
- methyl: CCCCl | [CH2]CC + [Cl] | 356
- oxiranyl: ClCCC1CO1 | [Cl] + [CH2]CC1CO1 | 356
- ethynyl: C#CCCCl | C#CC[CH2] + [Cl] | 356
- fluoromethyl: FCCCCl | [CH2]CCF + [Cl] | 356
- cyclobutyl: ClCCC1CCC1 | [Cl] + [CH2]CC1CCC1 | 357
- 4-fluorophenyl: Fc1ccc(CCCl)cc1 | [CH2]Cc1ccc(F)cc1 + [Cl] | 357
- chloromethyl: ClCCCCl | [Cl] + [CH2]CCCl | 358
- propynyl: CC#CCCCl | [CH2]CC#CC + [Cl] | 358
- 2-hydroxyethyl: OCCCCCl | [CH2]CCCO + [Cl] | 358
- aminomethyl: NCCCCl | [CH2]CCN + [Cl] | 358
- allyl: C=CCCCCl | [CH2]CCC=C + [Cl] | 358
- 4-methoxyphenyl: COc1ccc(CCCl)cc1 | [CH2]Cc1ccc(OC)cc1 + [Cl] | 359
- carboxymethyl: O=C(O)CCCCl | [CH2]CCC(=O)O + [Cl] | 359
- 4-aminophenyl: Nc1ccc(CCCl)cc1 | [CH2]Cc1ccc(N)cc1 + [Cl] | 359
- methoxymethyl: COCCCCl | [CH2]CCOC + [Cl] | 359
- benzyl: ClCCCc1ccccc1 | [Cl] + [CH2]CCc1ccccc1 | 360
- hydroxy: OCCCl | [CH2]CO + [Cl] | 360
- 2-oxopropyl: CC(=O)CCCCl | [CH2]CCC(C)=O + [Cl] | 360
- acetamido: CC(=O)NCCCl | [CH2]CNC(C)=O + [Cl] | 362